**Geometry of CC(=O)[C@@H]1[C@@H]2CCC[C@H]2N([Si](C)(C)C)[C@H]1[N+](=O)[O-], C12H22N2O3Si (calculated, isolated molecules, Å, at the energy minimum)**

40
C12H22N2O3Si
H -3.3962 -0.3420 -2.4894
H -2.2143 1.6916 -1.7414
H 0.6221 2.8272 0.4981
H -0.3954 2.0444 1.7132
C -2.6884 -1.0809 -2.8632
N 0.4914 -0.3099 0.4167
O -0.3226 -1.1161 -2.5708
H 0.1776 -2.2810 -0.3085
H -2.4525 -1.5896 -0.2612
C 2.5040 0.5194 2.4039
H 1.9557 0.0277 3.2078
H 2.5475 -2.6565 -0.0548
O -1.3929 -3.1651 1.3902
C -0.3147 -1.4464 0.1874
C 3.1065 0.5332 -0.5808
H -1.2659 3.5815 -0.7444
C -2.3425 1.6714 -0.6583
C -1.5917 -0.9893 -0.5527
C -0.2600 2.2053 0.6430
C -1.4186 -1.0676 -2.0556
H 2.7982 1.5779 -0.6547
H 3.7497 -2.2070 1.1488
H 0.0830 1.0627 -1.1187
C 2.6914 -2.1358 0.8927
H 2.1784 1.5601 2.3634
C -1.6619 0.4576 -0.0506
H -3.1566 -2.0608 -2.7546
H 2.9139 0.0588 -1.5439
H -3.4074 1.7331 -0.4435
C -0.2071 0.8678 -0.0753
Si 2.1919 -0.3454 0.7860
H 2.1327 -2.6646 1.6667
H 4.1830 0.5232 -0.4027
C -1.5350 2.8372 0.0023
H -2.1307 3.3453 0.7577
H 3.5664 0.5137 2.6545
H -2.4661 -0.9024 -3.9106
O -0.5334 -1.5681 2.5784
H -1.9508 0.3995 1.0046
N -0.7884 -2.1100 1.5202

Rotational constants (GHz): 0.469, 0.343, 0.294